## Calculated geometry and vibrations (isolated molecules, Å, at the energy minimum)

### C#C[C@@]1(C(=O)Oc2n[nH]c(S[C@](O)(F)SC)c2F)CCNC1, C12H13F2N3O3S2

Harmonic vibrations (cm^-1): 12, 19, 26, 32, 37, 51, 66, 74, 77, 108, 133, 153, 165, 166, 187, 213, 228, 246, 268, 308, 316, 343, 350, 359, 400, 410, 440, 474, 477, 482, 495, 504, 521, 578, 636, 647, 649, 660, 670, 687, 700, 708, 735, 765, 804, 826, 848, 862, 877, 920, 959, 963, 988, 990, 1012, 1021, 1054, 1064, 1097, 1130, 1158, 1158, 1197, 1199, 1245, 1254, 1274, 1296, 1304, 1335, 1341, 1346, 1364, 1372, 1421, 1471, 1479, 1486, 1491, 1492, 1501, 1518, 1568, 1641, 1815, 2175, 3056, 3061, 3063, 3072, 3119, 3134, 3146, 3157, 3164, 3463, 3518, 3670, 3772
Zero-point energy: 660 kJ/mol
Entropy at 298.15 K (vibrations below 60 cm^-1 counted as 60): 670.5 J/(mol K)
Rotational constants (GHz): 0.598, 0.104, 0.097

35
C#C[C@@]1(C(=O)Oc2n[nH]c(S[C@](O)(F)SC)c2F)CCNC1 C12H13F2N3O3S2
H 3.19 -0.37 6.41
H -3.38 1.66 -2.60
O -0.53 -0.72 -1.40
H -1.16 -1.31 -5.71
H -0.68 -3.83 1.57
C -1.42 0.31 -1.50
C -0.06 -0.79 1.03
C -1.20 0.10 -3.93
C 2.72 -0.56 5.45
S 2.61 -2.35 5.30
C -0.48 -1.34 -0.18
H -0.11 3.98 -1.82
H -2.13 3.05 -1.25
C -0.02 1.96 -2.71
C -0.12 -1.82 1.94
H 0.60 1.86 -3.59
S 0.21 -1.88 3.65
C -2.44 2.05 -2.97
H -0.53 3.91 -3.52
C -0.61 3.39 -2.57
H 1.74 -0.10 5.42
H 3.54 -2.13 2.70
F 0.31 0.46 1.25
H 0.58 1.69 -1.84
C -1.18 -0.64 -4.88
N -2.03 3.24 -2.24
O 2.64 -1.80 2.67
F 1.96 -3.82 3.34
N -0.77 -2.62 -0.07
C -1.27 1.04 -2.82
H 3.35 -0.15 4.66
C 1.93 -2.47 3.62
N -0.55 -2.89 1.22
O -2.16 0.62 -0.61
H -2.54 2.29 -4.03

### C#C[C@@]1(C(=O)Oc2nnsn2)CC[C@@H]2[C@H]1COC[C@H]2C(=O)O, C13H13N3O5S

Harmonic vibrations (cm^-1): 17, 27, 34, 46, 50, 73, 85, 102, 129, 132, 143, 195, 234, 262, 295, 304, 332, 341, 353, 397, 454, 466, 473, 503, 511, 541, 556, 578, 607, 627, 651, 655, 663, 669, 696, 707, 746, 769, 795, 807, 839, 855, 864, 879, 886, 919, 940, 985, 995, 1012, 1019, 1046, 1060, 1096, 1106, 1115, 1146, 1167, 1172, 1182, 1206, 1219, 1241, 1258, 1269, 1280, 1303, 1313, 1321, 1328, 1346, 1359, 1364, 1370, 1379, 1400, 1414, 1429, 1489, 1500, 1504, 1508, 1519, 1811, 1830, 2176, 2993, 3006, 3046, 3064, 3079, 3089, 3100, 3114, 3128, 3136, 3144, 3461, 3764
Zero-point energy: 685 kJ/mol
Entropy at 298.15 K (vibrations below 60 cm^-1 counted as 60): 604.9 J/(mol K)
Rotational constants (GHz): 0.431, 0.175, 0.143

35
C#C[C@@]1(C(=O)Oc2nnsn2)CC[C@@H]2[C@H]1COC[C@H]2C(=O)O C13H13N3O5S
H 2.67 -2.72 1.03
C -1.38 -2.91 0.08
C -1.70 0.02 1.33
N 2.71 3.97 -0.26
H -1.32 -3.99 0.17
C 0.55 1.90 0.08
H -2.14 -0.93 -1.34
C -1.84 1.19 0.33
O 0.55 2.37 1.18
S 4.81 3.15 0.60
O -0.92 -2.58 -1.21
C 0.83 -2.97 1.16
C 2.72 2.61 -0.25
H 0.84 -0.52 -0.85
C -0.19 -0.37 -0.55
H -2.42 -2.60 0.20
H -1.24 2.47 -3.99
C -0.59 1.13 -0.58
H -1.90 2.16 0.82
O 1.65 1.93 -0.74
C -1.05 2.09 -3.02
H 0.41 -0.35 1.51
N 3.83 4.43 0.19
H -2.58 -0.62 1.27
H -0.82 -1.04 -2.51
C -0.42 -0.74 0.92
H -1.62 0.38 2.35
O 0.95 -4.15 1.31
H -2.72 1.08 -0.30
C -0.50 -2.25 1.15
C -0.83 1.66 -1.92
H -0.95 -2.45 2.12
O 1.89 -2.15 1.00
N 3.78 1.98 0.18
C -1.09 -1.20 -1.47

### C#C[C@@]1(C(=O)c2nc(OC)nc3ccncc23)CCCO[C@H]1CN, C17H18N4O3

Harmonic vibrations (cm^-1): 27, 46, 56, 67, 83, 106, 124, 133, 148, 151, 155, 178, 196, 202, 209, 234, 238, 253, 303, 308, 318, 344, 376, 392, 412, 425, 427, 466, 480, 503, 537, 550, 559, 575, 604, 650, 652, 657, 678, 696, 751, 768, 773, 806, 836, 843, 852, 881, 887, 905, 935, 956, 961, 977, 992, 1004, 1010, 1024, 1047, 1073, 1087, 1094, 1097, 1108, 1148, 1166, 1187, 1188, 1202, 1222, 1240, 1254, 1268, 1277, 1297, 1325, 1336, 1357, 1367, 1372, 1382, 1383, 1394, 1413, 1415, 1430, 1434, 1447, 1483, 1495, 1497, 1499, 1506, 1507, 1511, 1538, 1613, 1616, 1650, 1660, 1746, 2172, 2987, 3019, 3042, 3049, 3061, 3062, 3098, 3113, 3115, 3121, 3142, 3177, 3184, 3214, 3216, 3462, 3518, 3606
Zero-point energy: 881 kJ/mol
Entropy at 298.15 K (vibrations below 60 cm^-1 counted as 60): 631.3 J/(mol K)
Rotational constants (GHz): 0.376, 0.199, 0.153

42
C#C[C@@]1(C(=O)c2nc(OC)nc3ccncc23)CCCO[C@H]1CN C17H18N4O3
C 1.28 0.05 -3.65
H -0.85 3.15 0.90
H 1.64 -0.81 -4.23
N 0.28 -1.30 0.33
C -2.67 0.30 1.93
H -3.03 0.95 1.15
C -1.07 -1.35 2.71
C -1.54 -0.52 1.68
C -1.77 -1.34 3.93
C 2.42 0.67 -2.88
H -3.41 -0.47 4.99
C -1.47 2.61 -3.26
H 1.47 0.62 -0.48
H 0.88 0.78 -4.36
H -1.95 3.34 -3.86
C 0.63 -2.07 1.41
C 0.72 2.64 -0.33
H 0.57 -1.21 -2.05
H 0.31 3.38 -1.01
C -1.25 0.20 -0.76
H 3.04 -4.14 1.85
C 2.15 -3.64 2.23
C 0.19 -0.41 -2.69
H 2.88 -0.07 -2.22
H 0.17 2.08 1.57
H -1.44 -1.97 4.74
H 1.66 3.04 0.06
N -3.30 0.32 3.08
H -0.69 -0.77 -3.22
O 1.72 -2.79 1.17
C -0.24 0.77 -1.77
O -2.44 0.24 -0.98
H 3.18 1.07 -3.54
C 1.03 1.39 -1.12
N -0.27 2.34 0.70
H 1.38 -4.37 2.47
C -0.93 1.78 -2.58
H 2.39 -3.06 3.11
N 0.03 -2.15 2.56
C -2.85 -0.51 4.06
C -0.79 -0.56 0.46
O 1.96 1.77 -2.11

### C#C[C@@]1(C(C)(C)C)[C@@H](C=O)C[C@H]1OC, C12H18O2

Harmonic vibrations (cm^-1): 29, 45, 68, 83, 116, 130, 157, 192, 208, 224, 253, 258, 271, 289, 306, 325, 358, 381, 398, 412, 426, 457, 505, 515, 575, 637, 657, 684, 729, 824, 870, 907, 930, 953, 954, 965, 1001, 1035, 1045, 1056, 1080, 1102, 1126, 1146, 1172, 1187, 1200, 1219, 1253, 1260, 1268, 1275, 1282, 1313, 1326, 1398, 1405, 1406, 1424, 1433, 1480, 1487, 1492, 1493, 1495, 1501, 1510, 1515, 1518, 1527, 1766, 2163, 2954, 2997, 3019, 3030, 3032, 3040, 3056, 3064, 3102, 3106, 3111, 3116, 3120, 3123, 3127, 3139, 3146, 3460
Zero-point energy: 719 kJ/mol
Entropy at 298.15 K (vibrations below 60 cm^-1 counted as 60): 523.5 J/(mol K)
Rotational constants (GHz): 0.798, 0.625, 0.504

32
C#C[C@@]1(C(C)(C)C)[C@@H](C=O)C[C@H]1OC C12H18O2
H -2.52 1.69 2.34
O 1.25 -3.58 -0.24
C 1.10 -0.35 -2.34
H -0.62 2.28 -0.90
H 0.31 -1.04 2.50
C 0.28 -0.14 0.02
O -0.54 1.40 1.80
C -0.77 0.22 1.10
C 0.03 -1.64 0.42
H -2.15 0.27 -1.37
C -1.33 -0.15 -1.96
H 2.10 -0.03 -2.06
H -1.34 -1.67 2.22
C 2.72 0.60 0.84
C -0.50 -1.13 1.78
C 0.04 0.29 -1.45
H -0.05 2.13 -2.56
H -1.44 -1.24 -1.97
H -1.77 0.23 0.66
C 1.19 -2.59 0.44
C -1.52 1.62 2.79
H 3.68 0.90 1.16
H -1.51 0.82 3.53
C 1.61 0.27 0.47
H 0.94 -0.07 -3.38
H 2.01 -2.32 1.13
H 1.11 2.17 -1.23
H -0.76 -2.07 -0.19
C 0.13 1.81 -1.54
H -1.46 0.20 -2.98
H 1.07 -1.44 -2.28
H -1.28 2.56 3.28